# Calculated enthalpies of homolysis (isolated molecules, 298.15 K, some bonds left out, from a machine-learned potential, ±1.9 kJ/mol)

## [O-][O+]=CCF

bond	radicals formed	enthalpy of homolysis (kJ/mol)
C-H	[O-][O+]=C[CH]F + [H]	285.9
C-F	[CH2]C=[O+][O-] + [F]	314.8

## FPCOC(F)(F)F

bond	radicals formed	enthalpy of homolysis (kJ/mol)
C-P	F[PH] + [CH2]OC(F)(F)F	289.6
P-H	F[P]COC(F)(F)F + [H]	331.1
C-O	[CH2]PF + [O]C(F)(F)F	378.7
C-H	FP[CH]OC(F)(F)F + [H]	395.7
C-O	[O]CPF + F[C](F)F	408.1
F-P	[F] + FC(F)(F)OC[PH]	483.7
C-F	FPCO[C](F)F + [F]	537.0

## N#Cc1ccc(C(O)C=CC(N)=O)cc1

bond	radicals formed	enthalpy of homolysis (kJ/mol)
C-H	N#Cc1ccc([C](O)C=CC(N)=O)cc1 + [H]	269.9
C-O	N#Cc1ccc([CH]C=CC(N)=O)cc1 + [OH]	302.2
C-C	N#Cc1cc[c]cc1 + NC(=O)C=C[CH]O	309.9
C-C	N#Cc1ccc([CH]O)cc1 + [CH]=CC(N)=O	357.7
C-N	N#Cc1ccc(C(O)C=C[C]=O)cc1 + [NH2]	420.7
C-C	[CH]=CC(O)c1ccc(C#N)cc1 + N[C]=O	421.7
C-H	N#Cc1ccc(C(O)[C]=CC(N)=O)cc1 + [H]	449.6
O-H	N#Cc1ccc(C([O])C=CC(N)=O)cc1 + [H]	451.7
C-H	N#Cc1ccc(C(O)C=[C]C(N)=O)cc1 + [H]	455.9
C-H	N#Cc1c[c]c(C(O)C=CC(N)=O)cc1 + [H]	472.2
N-H	N#Cc1ccc(C(O)C=CC([NH])=O)cc1 + [H]	474.6
C-H	N#Cc1[c]cc(C(O)C=CC(N)=O)cc1 + [H]	478.7
C-C	[C]#N + NC(=O)C=CC(O)c1cc[c]cc1	563.2

## CSCC(=N)OCCC(=O)O

bond	radicals formed	enthalpy of homolysis (kJ/mol)
C-S	C[S] + [CH2]C(=N)OCCC(=O)O	283.8
C-S	[CH3] + N=C(C[S])OCCC(=O)O	311.9
C-O	CSCC(=N)[O] + [CH2]CC(=O)O	346.6
C-C	[CH2]OC(=N)CSC + [CH2]C(=O)O	358.1
C-C	[CH2]SC + N=[C]OCCC(=O)O	366.5
C-H	CS[CH]C(=N)OCCC(=O)O + [H]	368.9
C-C	[CH2]COC(=N)CSC + O=[C]O	389.9
C-H	[CH2]SCC(=N)OCCC(=O)O + [H]	396.2
C-H	CSCC(=N)OC[CH]C(=O)O + [H]	400.4
C-H	CSCC(=N)O[CH]CC(=O)O + [H]	411.2
N-H	CSCC(=[N])OCCC(=O)O + [H]	414.8
C-O	CSC[C]=N + [O]CCC(=O)O	416.5
O-H	CSCC(=N)OCCC([O])=O + [H]	458.3
C-O	CSCC(=N)OCC[C]=O + [OH]	458.4

## C=CCCO[SiH3]

bond	radicals formed	enthalpy of homolysis (kJ/mol)
C-C	[CH2]C=C + [CH2]O[SiH3]	305.2
C-H	C=C[CH]CO[SiH3] + [H]	363.7
Si-H	C=CCCO[SiH2] + [H]	387.8
C-H	C=CC[CH]O[SiH3] + [H]	401.0
C-O	[CH2]CC=C + [O][SiH3]	404.7
C-C	[CH]=C + [CH2]CO[SiH3]	423.5
C-H	C=[C]CCO[SiH3] + [H]	452.0
C-H	[CH]=CCCO[SiH3] + [H]	464.3
O-Si	C=CCC[O] + [SiH3]	469.4